# Conformers, calculated (isolated molecules, atoms numbered as in the SMILES, hydrogens last, from a machine-learned potential, ±0.004 eV)

## O=C(O)C[C@H](O)/C=C/c1ccc(F)cc1

conformer	shape	energy above the lowest (eV)
1	O1-C2-O3-H16 1°; O1-C2-C4-C5 9°; C2-C4-C5-O6 -61°; C4-C5-O6-H20 62°; C4-C5-C7-C8 -109°; hydrogen bond O6-H···O1 2.09 Å	0.000
2	O1-C2-O3-H16 -1°; O1-C2-C4-C5 -40°; C2-C4-C5-O6 63°; C4-C5-O6-H20 -49°; C4-C5-C7-C8 124°; hydrogen bond O6-H···O1 1.99 Å	0.008
3	O1-C2-O3-H16 -1°; O1-C2-C4-C5 -15°; C2-C4-C5-O6 62°; C4-C5-O6-H20 -60°; C4-C5-C7-C8 -113°; hydrogen bond O6-H···O1 2.10 Å	0.021
4	O1-C2-O3-H16 1°; O1-C2-C4-C5 4°; C2-C4-C5-O6 -60°; C4-C5-O6-H20 65°; C4-C5-C7-C8 -10°; hydrogen bond O6-H···O1 2.10 Å	0.030
5	O1-C2-O3-H16 -1°; O1-C2-C4-C5 -33°; C2-C4-C5-O6 63°; C4-C5-O6-H20 -56°; C4-C5-C7-C8 -12°; hydrogen bond O6-H···O1 2.04 Å	0.032

## O=C(O)c1ccccc1CCCc1ccnnc1

conformer	shape	energy above the lowest (eV)
1	O1-C2-O3-H19 -1°; O1-C2-C4-C5 162°; C8-C9-C10-C11 -92°; C9-C10-C11-C12 171°; C10-C11-C12-C13 60°	0.000
2	O1-C2-O3-H19 -1°; O1-C2-C4-C5 164°; C8-C9-C10-C11 -94°; C9-C10-C11-C12 -172°; C10-C11-C12-C13 -60°	0.004
3	O1-C2-O3-H19 1°; O1-C2-C4-C5 -166°; C8-C9-C10-C11 95°; C9-C10-C11-C12 173°; C10-C11-C12-C13 180°	0.009
4	O1-C2-O3-H19 0°; O1-C2-C4-C5 160°; C8-C9-C10-C11 -74°; C9-C10-C11-C12 -70°; C10-C11-C12-C13 69°	0.012
5	O1-C2-O3-H19 0°; O1-C2-C4-C5 -177°; C8-C9-C10-C11 -104°; C9-C10-C11-C12 57°; C10-C11-C12-C13 61°	0.012

## O=C(O)C[C@H]1C[N@]1Cl

conformer	shape	energy above the lowest (eV)
1	O1-C2-O3-H9 0°; O1-C2-C4-C5 -15°; C2-C4-C5-C6 -157°	0.000
2	O1-C2-O3-H9 0°; O1-C2-C4-C5 1°; C2-C4-C5-C6 90°	0.001
3	O1-C2-O3-H9 -1°; O1-C2-C4-C5 65°; C2-C4-C5-C6 -32°	0.028
4	O1-C2-O3-H9 -1°; O1-C2-C4-C5 145°; C2-C4-C5-C6 -146°	0.029
5	O1-C2-O3-H9 -173°; O1-C2-C4-C5 136°; C2-C4-C5-C6 -26°	0.060

## O=C(O)C[C@H]1C[N@@]1Cl

conformer	shape	energy above the lowest (eV)
1	O1-C2-O3-H9 0°; O1-C2-C4-C5 -15°; C2-C4-C5-C6 -152°	0.000
2	O1-C2-O3-H9 0°; O1-C2-C4-C5 0°; C2-C4-C5-C6 95°	0.002
3	O1-C2-O3-H9 -1°; O1-C2-C4-C5 153°; C2-C4-C5-C6 -143°	0.031
4	O1-C2-O3-H9 -1°; O1-C2-C4-C5 93°; C2-C4-C5-C6 91°	0.042
5	O1-C2-O3-H9 -180°; O1-C2-C4-C5 -111°; C2-C4-C5-C6 -159°	0.152